## Calculated conformers (gas phase, atoms numbered as in the SMILES, hydrogens last, machine-learned potential, ±0.4 kJ/mol)

### O=C(N[C@H]1CC[C@@H]2CCCC[C@@H]2C1)c1ccc2ccnnc2c1

| conformer | shape | relative energy (kJ/mol) |
| --- | --- | --- |
| 1 | O1-C2-N3-C4 0°; C2-N3-C4-C5 160°; O1-C2-C14-C15 -23°; N3 on C4 axial; C8 on C7 axial; C11 on C12 equatorial; C6 on C7 equatorial; C13 on C12 axial | 0.00 |
| 2 | O1-C2-N3-C4 4°; C2-N3-C4-C5 158°; O1-C2-C14-C15 154°; N3 on C4 axial; C8 on C7 axial; C11 on C12 equatorial; C6 on C7 equatorial; C13 on C12 axial | 7.36 |
| 3 | O1-C2-N3-C4 -151°; C2-N3-C4-C5 59°; O1-C2-C14-C15 41°; N3 on C4 axial; C8 on C7 axial; C11 on C12 equatorial; C6 on C7 equatorial; C13 on C12 axial | 19.28 |
| 4 | O1-C2-N3-C4 2°; C2-N3-C4-C5 80°; O1-C2-C14-C15 22° | 22.21 |
| 5 | O1-C2-N3-C4 0°; C2-N3-C4-C5 -63°; O1-C2-C14-C15 -25° | 30.88 |

### O=C(N[C@H]1CC[C@H]2CCCC[C@H]2C1)c1nncc2c1CCNC2

| conformer | shape | relative energy (kJ/mol) |
| --- | --- | --- |
| 1 | O1-C2-N3-C4 3°; C2-N3-C4-C5 -65°; O1-C2-C14-N15 -175° | 0.00 |
| 2 | O1-C2-N3-C4 -5°; C2-N3-C4-C5 161°; O1-C2-C14-N15 172° | 2.22 |
| 3 | O1-C2-N3-C4 -1°; C2-N3-C4-C5 159°; O1-C2-C14-N15 174° | 2.36 |
| 4 | O1-C2-N3-C4 -4°; C2-N3-C4-C5 78°; O1-C2-C14-N15 170° | 2.41 |

### O=C(N[C@H]1CC[C@H]2CCCC[C@@H]2C1)c1nncc2c1CCNC2

| conformer | shape | relative energy (kJ/mol) |
| --- | --- | --- |
| 1 | O1-C2-N3-C4 6°; C2-N3-C4-C5 80°; O1-C2-C14-N15 -167° | 0.00 |
| 2 | O1-C2-N3-C4 -5°; C2-N3-C4-C5 157°; O1-C2-C14-N15 169° | 1.69 |
| 3 | O1-C2-N3-C4 2°; C2-N3-C4-C5 159°; O1-C2-C14-N15 -170° | 2.24 |
| 4 | O1-C2-N3-C4 -1°; C2-N3-C4-C5 78°; O1-C2-C14-N15 174° | 2.51 |
| 5 | O1-C2-N3-C4 -4°; C2-N3-C4-C5 156°; O1-C2-C14-N15 165° | 2.66 |